Calculated enthalpies of isomers (isolated molecules, 298.15 K):

C12H18 (±0.01 eV):

isomer,enthalpy above the lowest of these (eV)
C=CC/C=C/C=C\C=C/C(C)C,0.116
C=CC/C=C/C=C/C=C/C(C)C,0.000
C=CC/C=C/C=C\C=C\C(C)C,0.060
C=CC/C=C/C=C/C=C\C(C)C,0.047

C5H5FN2 (±0.016 eV):

isomer,enthalpy above the lowest of these (eV)
Cc1ccc(F)nn1,1.132
Cc1nccc(F)n1,0.000
C#C[C@@](N)(C#N)CF,2.626

C7H7NO2 (±0.02 eV):

isomer,enthalpy above the lowest of these (eV)
OCC#Cc1[nH]ccc1O,1.336
C=Cc1ccc(NC=O)o1,0.000